Distorted molecules: calculated positions (Å) and forces (meV/Å, ±9); atoms in the order of the SMILES, hydrogens last

## [SiH3][C@@H]1CC[C@@H](c2ccc(Cl)cc2)CC1

Energy above the relaxed shape: 384 meV

atom x y z Fx Fy Fz
Si1 1.086 1.388 4.062 -20 -1 5
C2 0.971 0.772 2.297 15 -4 3
C3 0.309 1.804 1.378 -2 17 -23
C4 0.228 1.304 -0.062 9 15 11
C5 -0.511 -0.034 -0.151 0 14 26
C6 -0.614 -0.528 -1.571 -34 -3 1
C7 -1.856 -0.702 -2.178 127 1 16
C8 -1.967 -1.161 -3.487 5836 782 2763
C9 -0.813 -1.451 -4.199 92 39 108
Cl10 -0.935 -2.026 -5.828 -16 0 -6
C11 0.440 -1.287 -3.623 7 -5 -21
C12 0.529 -0.827 -2.316 15 -2 4
C13 0.152 -1.066 0.767 -9 5 7
C14 0.228 -0.566 2.206 15 -15 -2
H15 -0.273 1.615 4.602 6 0 -8
H16 1.832 2.663 4.116 1 0 5
H17 1.770 0.394 4.916 4 1 2
H18 1.999 0.613 1.945 -5 1 2
H19 -0.704 2.011 1.740 -4 2 7
H20 0.853 2.751 1.409 -3 -12 1
H21 -0.271 2.040 -0.695 -5 -1 -4
H22 1.241 1.181 -0.456 8 -5 -6
H23 -1.530 0.128 0.216 -1 -6 -4
H24 -2.756 -0.476 -1.620 -4 -3 -9
H25 -2.818 -1.276 -3.894 -6031 -815 -2866
H26 1.327 -1.516 -4.193 10 -2 -1
H27 1.510 -0.701 -1.875 -14 -3 -4
H28 -0.398 -2.008 0.717 0 3 -1
H29 1.164 -1.268 0.404 5 -10 -1
H30 -0.789 -0.439 2.595 -5 1 1
H31 0.712 -1.317 2.834 0 4 -5

Bond to hydrogen, length, relaxed length, force on H away from its neighbour:
Si1–H15 1.480 1.480 -8
Si1–H16 1.478 1.478 1
Si1–H17 1.478 1.478 2
C2–H18 1.098 1.098 -5
C3–H19 1.095 1.095 6
C3–H20 1.093 1.093 -12
C4–H21 1.092 1.092 4
C4–H22 1.094 1.094 10
C5–H23 1.095 1.095 -1
C7–H24 1.083 1.083 -2
C8–H25 0.950 1.080 6727
C11–H26 1.079 1.079 9
C12–H27 1.083 1.083 -15
C13–H28 1.092 1.092 -3
C13–H29 1.094 1.094 7
C14–H30 1.096 1.096 5
C14–H31 1.092 1.092 -6

## CS(=O)(=O)CC(=O)/C=C\C#N

Energy above the relaxed shape: 217 meV

atom x y z Fx Fy Fz
C1 1.076 -2.324 -0.022 494 -1273 -416
S2 0.914 -1.228 1.321 -1261 1435 -1712
O3 0.798 -1.953 2.510 334 -1238 1968
O4 1.855 -0.175 1.138 721 377 198
C5 -0.706 -0.483 1.079 -47 -521 -1123
C6 -0.721 0.352 -0.190 -455 -971 -1289
O7 -1.089 -0.153 -1.268 704 1099 1985
C8 -0.226 1.749 -0.055 -522 -649 -1119
C9 -0.436 2.645 -1.034 528 1392 518
C10 -1.134 2.469 -2.266 -557 -319 -1068
N11 -1.669 2.433 -3.307 579 80 1186
H12 2.094 -2.777 0.129 -891 510 -343
H13 0.980 -1.808 -0.994 162 -214 612
H14 0.330 -3.137 0.070 361 556 -50
H15 -0.904 0.101 1.960 0 166 441
H16 -1.416 -1.307 0.967 39 194 158
H17 0.335 1.991 0.824 98 216 240
H18 -0.057 3.678 -0.882 -288 -839 -185

Bond to hydrogen, length, relaxed length, force on H away from its neighbour:
C1–H12 1.124 1.088 -1058
C1–H13 1.105 1.086 -653
C1–H14 1.107 1.087 -656
C5–H15 1.075 1.090 451
C5–H16 1.093 1.087 -188
C8–H17 1.070 1.081 297
C9–H18 1.111 1.081 -904

## CO/C=C/C=C\[SiH3]

Energy above the relaxed shape: 374 meV

atom x y z Fx Fy Fz
C1 2.764 -0.623 0.447 2520 2005 -236
O2 2.128 -0.597 1.687 -297 -128 376
C3 0.805 -0.330 1.668 1921 -840 2670
C4 0.086 -0.086 0.624 -2182 692 -3049
C5 -1.348 0.148 0.778 -661 397 1573
C6 -2.247 0.430 -0.199 1795 -398 203
Si7 -1.862 0.566 -1.987 261 -592 -839
H8 3.864 -0.786 0.697 -1481 -108 -516
H9 2.386 -1.362 -0.236 -215 -403 -129
H10 2.737 0.411 -0.048 -203 -1347 529
H11 0.415 -0.388 2.684 -79 119 -341
H12 0.515 -0.045 -0.392 -282 -55 726
H13 -1.697 0.152 1.886 480 -117 -1944
H14 -3.240 0.596 0.082 -1363 200 522
H15 -1.976 -0.765 -2.706 25 517 333
H16 -2.814 1.483 -2.630 -84 93 -8
H17 -0.485 1.063 -2.259 -157 -36 132

Bond to hydrogen, length, relaxed length, force on H away from its neighbour:
C1–H8 1.140 1.084 -1527
C1–H9 1.075 1.091 435
C1–H10 1.147 1.091 -1438
C3–H11 1.090 1.081 -296
C4–H12 1.104 1.080 -780
C5–H13 1.162 1.086 -1999
C6–H14 1.045 1.085 1467
Si7–H15 1.517 1.479 -613
Si7–H16 1.470 1.476 116
Si7–H17 1.489 1.478 -181

## COC(=O)C[C@H](N)OC(F)(F)F

Energy above the relaxed shape: 1550 meV

atom x y z Fx Fy Fz
C1 -2.480 -1.925 -1.859 -2 -56 -16
O2 -1.892 -1.480 -0.629 43 66 12
C3 -1.343 -0.261 -0.694 -93 -67 -7
O4 -1.350 0.431 -1.680 37 16 12
C5 -0.720 0.151 0.614 -59 7 -142
C6 0.746 0.456 0.390 -938 -1130 -271
N7 1.443 -0.705 -0.026 -16 83 3
O8 1.216 0.992 1.675 -1419 -1309 -1968
C9 2.070 1.875 1.346 3845 3025 8861
F10 1.707 3.055 1.006 -1009 634 -2193
F11 3.220 1.544 0.869 300 -766 -2250
F12 2.568 2.242 2.804 -679 -519 -1894
H13 -3.305 -1.276 -2.137 -8 12 -2
H14 -1.737 -1.920 -2.651 -6 -2 9
H15 -2.830 -2.932 -1.664 2 28 -3
H16 -1.223 1.048 0.969 -7 0 12
H17 -0.826 -0.634 1.360 34 9 3
H18 0.859 1.234 -0.362 -76 7 -126
H19 1.387 -1.442 0.663 -3 8 -11
H20 2.410 -0.518 -0.238 54 -48 -27

Bond to hydrogen, length, relaxed length, force on H away from its neighbour:
C1–H13 1.086 1.086 14
C1–H14 1.086 1.086 -11
C1–H15 1.084 1.084 -27
C5–H16 1.088 1.088 7
C5–H17 1.088 1.088 -8
C6–H18 1.088 1.088 84
N7–H19 1.010 1.010 -13
N7–H20 1.007 1.007 49

## CC(=O)OCN(C)/C=C/Oc1ccccc1

Energy above the relaxed shape: 537 meV

atom x y z Fx Fy Fz
C1 0.030 4.595 0.220 -449 -829 -220
C2 0.855 3.935 -0.831 737 -988 971
O3 1.357 4.406 -1.800 54 1340 -1349
O4 1.126 2.666 -0.494 106 -1110 -261
C5 1.996 1.936 -1.475 -2247 -818 57
N6 2.148 0.586 -1.073 -473 83 669
C7 2.907 0.376 0.176 442 940 -1836
C8 0.999 -0.218 -1.236 1763 458 852
C9 0.721 -1.272 -0.493 -1410 -1100 -662
O10 -0.296 -2.144 -0.965 232 655 1471
C11 -1.243 -2.485 -0.002 -585 -421 -468
C12 -1.457 -1.822 1.224 1783 620 -2185
C13 -2.458 -2.253 2.038 -460 -184 1008
C14 -3.247 -3.323 1.707 -1252 -1585 -584
C15 -3.067 -4.021 0.469 1300 3192 2120
C16 -2.083 -3.568 -0.377 862 219 303
H17 0.578 4.596 1.144 329 143 344
H18 -0.851 3.978 0.397 -75 145 -34
H19 -0.240 5.575 -0.084 -198 754 -146
H20 2.917 2.414 -1.481 1613 941 -80
H21 1.520 1.965 -2.474 215 190 672
H22 2.333 0.551 1.052 -637 200 833
H23 3.758 1.071 0.137 -260 -300 192
H24 3.271 -0.624 0.156 350 -783 164
H25 0.408 0.006 -2.066 -828 314 -1207
H26 1.217 -1.585 0.393 319 -208 466
H27 -0.850 -0.936 1.452 -302 -496 42
H28 -2.573 -1.754 2.983 -269 85 211
H29 -4.053 -3.658 2.384 612 271 -393
H30 -3.667 -4.807 0.219 -1418 -1933 -582
H31 -1.884 -4.124 -1.275 149 207 -365

Bond to hydrogen, length, relaxed length, force on H away from its neighbour:
C1–H17 1.074 1.089 464
C1–H18 1.090 1.087 -27
C1–H19 1.061 1.083 789
C5–H20 1.038 1.086 1866
C5–H21 1.107 1.088 -694
C7–H22 1.062 1.096 1065
C7–H23 1.099 1.088 -398
C7–H24 1.064 1.088 852
C8–H25 1.043 1.082 1497
C9–H26 1.063 1.081 599
C12–H27 1.098 1.081 -559
C13–H28 1.075 1.081 254
C14–H29 1.105 1.080 -770
C15–H30 1.020 1.081 2466
C16–H31 1.075 1.081 225

## CC[SiH2]OCN

Energy above the relaxed shape: 1033 meV

atom x y z Fx Fy Fz
C1 2.418 0.123 -0.373 442 594 1220
C2 1.473 -0.567 -1.286 135 -202 -2103
Si3 -0.036 -1.114 -0.461 -1909 1282 779
O4 -0.793 0.305 0.160 -24 -2230 -38
C5 -2.078 0.207 0.935 97 4238 -5785
N6 -2.396 1.546 1.322 -3501 -5408 -28
H7 3.305 0.424 -0.869 1041 66 -561
H8 2.038 1.062 0.044 -356 -362 3
H9 2.704 -0.521 0.459 41 78 61
H10 1.943 -1.437 -1.818 -256 543 619
H11 1.197 0.110 -2.127 -25 -349 523
H12 0.206 -2.067 0.635 124 -50 164
H13 -0.920 -1.800 -1.427 -129 7 2
H14 -1.950 -0.356 1.722 660 -3099 4002
H15 -2.850 -0.175 0.211 647 251 956
H16 -1.801 1.919 1.906 3814 2114 3691
H17 -2.565 2.116 0.607 -799 2525 -3503

Bond to hydrogen, length, relaxed length, force on H away from its neighbour:
C1–H7 1.060 1.090 1152
C1–H8 1.095 1.088 -186
C1–H9 1.090 1.090 11
C2–H10 1.123 1.093 -821
C2–H11 1.114 1.093 -601
Si3–H12 1.472 1.483 175
Si3–H13 1.478 1.482 73
C5–H14 0.976 1.092 5101
C5–H15 1.125 1.091 -1144
N6–H16 0.913 1.010 5708
N6–H17 0.930 1.010 4386

## CC/C=C/[C@H](O)CN

Energy above the relaxed shape: 2884 meV

atom x y z Fx Fy Fz
C1 2.158 1.942 -0.883 56 -1039 697
C2 1.085 2.102 0.238 -1511 -983 -3355
C3 0.566 0.777 0.678 -888 -1762 954
C4 -0.736 0.323 0.549 3071 3352 -1009
C5 -1.112 -1.065 0.973 -7436 7291 2140
O6 -0.242 -1.620 1.702 6230 -5831 -113
C7 -1.690 -1.771 -0.160 -4622 4833 1049
N8 -0.696 -2.133 -0.912 5972 -2034 -7810
H9 3.016 1.425 -0.445 -94 -391 -216
H10 2.550 2.897 -1.085 332 1388 -592
H11 1.879 1.455 -1.844 -188 239 918
H12 1.573 2.608 1.012 272 1074 1219
H13 0.227 2.654 -0.268 973 -170 1165
H14 1.305 0.100 1.218 -922 810 -872
H15 -1.392 1.174 0.130 293 -2032 531
H16 -1.939 -0.711 1.817 683 -1146 -2134
H17 0.225 -2.209 0.966 -432 1150 2405
H18 -2.251 -2.522 0.131 -2388 -4197 1705
H19 -2.481 -1.106 -0.628 725 -95 306
H20 -0.246 -1.295 -1.412 -719 -1614 1171
H21 -0.964 -2.780 -1.726 594 1155 1840

Bond to hydrogen, length, relaxed length, force on H away from its neighbour:
C1–H9 1.093 1.090 25
C1–H10 1.052 1.088 1498
C1–H11 1.113 1.091 -850
C2–H12 1.046 1.093 1549
C2–H13 1.139 1.091 -1333
C3–H14 1.138 1.086 -1494
C4–H15 1.153 1.087 -1859
C5–H16 1.234 1.093 -2247
O6–H17 1.052 0.966 -2518
C7–H18 0.982 1.088 5082
C7–H19 1.134 1.095 -687
N8–H20 1.075 1.012 -2105
N8–H21 1.074 1.009 -2239

## COC(=O)C1=CCC[C@H]1C(C)C

Energy above the relaxed shape: 4000 meV

atom x y z Fx Fy Fz
C1 3.935 1.725 0.372 -1027 798 -887
O2 2.887 0.767 0.679 -283 -894 124
C3 1.881 0.544 -0.283 2478 235 3487
O4 1.904 1.215 -1.236 -664 1502 -3478
C5 0.895 -0.468 0.088 -516 3407 -4082
C6 0.889 -1.121 1.154 -1523 -5603 5075
C7 -0.355 -2.145 1.262 -1562 15329 -2223
C8 -0.969 -1.991 -0.146 2145 4195 2047
C9 -0.355 -0.584 -0.766 -168 -2268 4490
C10 -1.245 0.608 -0.692 951 1083 -3374
C11 -2.400 0.401 -1.735 -392 338 345
C12 -1.743 0.827 0.628 -7768 -207 1471
H13 4.445 1.479 -0.583 -392 -32 554
H14 4.683 1.664 1.198 -983 274 -578
H15 3.433 2.756 0.201 1120 -1542 637
H16 1.560 -1.115 1.982 713 293 117
H17 -0.196 -2.978 1.496 3061 -12405 3217
H18 -0.927 -1.695 2.145 74 -480 -1339
H19 -0.452 -2.705 -0.655 57 -2445 -2077
H20 -1.984 -1.891 0.005 -2297 -727 -847
H21 -0.017 -0.767 -1.683 757 -589 -4148
H22 -0.573 1.513 -0.992 -1294 -1339 187
H23 -3.030 -0.483 -1.459 284 918 298
H24 -2.043 0.071 -2.736 62 906 516
H25 -3.036 1.347 -1.755 706 -1410 -328
H26 -1.164 1.014 1.415 3179 10 2822
H27 -2.470 1.694 0.796 909 -390 -1204
H28 -2.599 0.033 0.981 2373 1044 -821

Bond to hydrogen, length, relaxed length, force on H away from its neighbour:
C1–H13 1.110 1.087 -650
C1–H14 1.116 1.084 -1102
C1–H15 1.159 1.087 -1950
C6–H16 1.066 1.081 541
C7–H17 0.880 1.091 13155
C7–H18 1.144 1.094 -1259
C8–H19 1.018 1.090 2783
C8–H20 1.031 1.089 2067
C9–H21 0.994 1.091 4191
C10–H22 1.166 1.094 -1832
C11–H23 1.120 1.092 -811
C11–H24 1.113 1.090 -713
C11–H25 1.140 1.091 -1558
C12–H26 0.995 1.090 4085
C12–H27 1.144 1.090 -1050
C12–H28 1.220 1.091 -2583